# Calculated electron affinities of radicals (gas phase, 298.15 K, ±0.02 eV)

radical	anion	electron affinity (eV)
[NH]CCC=CCc1ccccc1	[NH-]CCC=CCc1ccccc1	1.079
C=C(C)CCO[O]	C=C(C)CCO[O-]	1.380
C=CC([NH])O	C=CC([NH-])O	1.547
CC(=O)[C](CF)CCN(C)C	CC(=O)[C-](CF)CCN(C)C	2.012
O=C(O)[CH]Oc1nnsc1Cl	O=C(O)[CH-]Oc1nnsc1Cl	2.045
[CH2]C(=O)C(CF)CCN(C)C	[CH2-]C(=O)C(CF)CCN(C)C	2.072
CO[CH]C(=O)C=CC(O)c1ccc(C)cc1	CO[CH-]C(=O)C=CC(O)c1ccc(C)cc1	2.114
C=CC(N)[O]	C=CC(N)[O-]	2.252
[CH2]S(=O)(=O)c1ccc(C2CC2)cn1	[CH2-]S(=O)(=O)c1ccc(C2CC2)cn1	2.287
COCC(=O)C=CC([O])c1ccc(C)cc1	COCC(=O)C=CC([O-])c1ccc(C)cc1	2.768
O=C([N]c1ccc2ncccc2c1)NCc1cc2c(nn1)CCC2	O=C([N-]c1ccc2ncccc2c1)NCc1cc2c(nn1)CCC2	2.988
O=C([CH][SiH3])C(=O)CBr	O=C([CH-][SiH3])C(=O)CBr	3.091
[C]#CC1COC(c2ccccc2)C1	[C-]#CC1COC(c2ccccc2)C1	3.178
O=C([N]Cc1cc2c(nn1)CCC2)Nc1ccc2ncccc2c1	O=C([N-]Cc1cc2c(nn1)CCC2)Nc1ccc2ncccc2c1	3.291
[O]C(=O)COc1nnsc1Cl	O=C([O-])COc1nnsc1Cl	4.053